Reaction enthalpies from bond strengths (computed, gas phase, 298.15 K, bond dissociation enthalpies in kcal/mol, ±0.5 kcal/mol)

NC(=O)CC(=O)CCO + CCl (chloromethane) -> CCC(=O)CCO + NC(=O)Cl
Broken: C-C in NC(=O)CC(=O)CCO 82.2, C-Cl in CCl (chloromethane) 83.6
Formed: C-C in CCC(=O)CCO 84.6, C-Cl in NC(=O)Cl 84.4
ΔH = 165.8 - 169.0 = -3.2 kcal/mol